**Reaction enthalpies from bond strengths, computed (gas phase, 298.15 K, bond dissociation enthalpies in kcal/mol, from a machine-learned potential, ±0.5 kcal/mol)**

NC(=O)CC(N)CCl + C -> CC(Cl)C(N)CC(N)=O + [H][H]; broken C-H in NC(=O)CC(N)CCl 98.4, C-H in C 104.7; formed C-C in CC(Cl)C(N)CC(N)=O 89.9, H-H in [H][H] 104.1; ΔH 203.1 - 194.0 = 9.1 kcal/mol

N#CCBr + [H][H] -> CC#N + Br; broken C-Br in N#CCBr 58.0, H-H in [H][H] 104.1; formed C-H in CC#N 96.3, Br-H in Br 87.2; ΔH 162.1 - 183.5 = -21.4 kcal/mol

C=CCCO + ClCl -> Cl + OCCC=CCl; broken H-C in C=CCCO 111.3, Cl-Cl in ClCl 57.8; formed H-Cl in Cl 103.0, C-Cl in OCCC=CCl 95.1; ΔH 169.1 - 198.1 = -29.0 kcal/mol

C=C(C1CC1)S(C)=O + [H][H] -> C=CS(C)=O + C1CC1; broken C-C in C=C(C1CC1)S(C)=O 109.2, H-H in [H][H] 104.1; formed C-H in C=CS(C)=O 108.8, C-H in C1CC1 108.7; ΔH 213.3 - 217.5 = -4.2 kcal/mol

C#CCC(=C)C1CO1 + ClCl -> C=C(Cl)C1CO1 + C#CCCl; broken C-C in C#CCC(=C)C1CO1 88.1, Cl-Cl in ClCl 57.8; formed C-Cl in C=C(Cl)C1CO1 94.1, C-Cl in C#CCCl 69.6; ΔH 145.9 - 163.7 = -17.8 kcal/mol